## Calculated acidities of CNC1CNCCC1Cc1cc(C(N)=O)nnn1 (isolated molecules, 298.15 K, machine-learned potential, ±0.7 kcal/mol)

ion formed: atom; deprotonation enthalpy (kcal/mol)
- CNC1CNCCC1Cc1cc(C([NH-])=O)nnn1: N; 350.7
- CNC1C[N-]CCC1Cc1cc(C(N)=O)nnn1: N; 379.6